Deprotonation enthalpies, computed (gas phase, 298.15 K, machine-learned potential, ±2 kJ/mol)

**COC(=O)CC(=O)CC(C)=O**

| ion formed | atom | deprotonation enthalpy (kJ/mol) |
| --- | --- | --- |
| COC(=O)[CH-]C(=O)CC(C)=O | C | 1401 |
| COC(=O)CC(=O)[CH-]C(C)=O | C | 1409 |
| [CH2-]C(=O)CC(=O)CC(=O)OC | C | 1482 |

**CS(=O)(=O)CC#CC(F)F**

| ion formed | atom | deprotonation enthalpy (kJ/mol) |
| --- | --- | --- |
| CS(=O)(=O)[CH-]C#CC(F)F | C | 1412 |
| [CH2-]S(=O)(=O)CC#CC(F)F | C | 1489 |

**CC(=O)NN1CCC(F)C1**

| ion formed | atom | deprotonation enthalpy (kJ/mol) |
| --- | --- | --- |
| CC(=O)[N-]N1CCC(F)C1 | N | 1471 |
| [CH2-]C(=O)NN1CCC(F)C1 | C | 1544 |

**CC(=O)Oc1cccc2ccc([N+](=O)[O-])cc12**

| ion formed | atom | deprotonation enthalpy (kJ/mol) |
| --- | --- | --- |
| [CH2-]C(=O)Oc1cccc2ccc([N+](=O)[O-])cc12 | C | 1473 |

**O=S(=O)(CCO)NCCO**

| ion formed | atom | deprotonation enthalpy (kJ/mol) |
| --- | --- | --- |
| O=S(=O)(CCO)[N-]CCO | N | 1393 |
| O=S(=O)(CCO)NCC[O-] | O | 1425 |
| O=S(=O)([CH-]CO)NCCO | C | 1484 |